A distorted molecule: computed positions (Å) and forces (eV/Å, ±0.009); atoms in the order of the SMILES, hydrogens last

F[C@H]1CC[C@H](CCl)CC1

Energy above the relaxed shape: 0.363 eV

{"atoms": ["F", "C", "C", "C", "C", "C", "Cl", "C", "C", "H", "H", "H", "H", "H", "H", "H", "H", "H", "H", "H", "H"],
 "positions": [[1.759, -1.273, -2.406], [0.88, -0.508, -1.643], [-0.167, -1.411, -1.034], [-1.11, -0.608, -0.142], [-0.344, 0.145, 0.941], [-1.255, 0.996, 1.803], [-2.42, 0.01, 2.737], [0.722, 1.04, 0.305], [1.664, 0.233, -0.584], [0.41, 0.203, -2.329], [0.343, -2.177, -0.444], [-0.719, -1.919, -1.825], [-1.66, 0.12, -0.749], [-1.85, -1.266, 0.31], [0.156, -0.583, 1.588], [-0.688, 1.568, 2.532], [-1.845, 1.678, 1.194], [0.226, 1.812, -0.293], [1.292, 1.557, 1.078], [2.206, -0.501, 0.016], [2.314, 0.803, -1.001]],
 "forces": [[0.03, 0.0, -0.021], [-0.097, -0.068, 0.091], [-0.024, -0.007, -0.034], [0.003, 0.02, -0.016], [-0.002, 0.047, -0.004], [-0.007, 0.005, -0.001], [0.001, -0.001, 0.002], [-0.062, -0.088, 0.035], [-4.059, -3.621, 2.633], [0.007, 0.0, 0.001], [0.006, -0.001, -0.002], [0.0, 0.002, 0.014], [0.004, -0.012, 0.006], [-0.006, -0.007, 0.002], [0.004, 0.001, 0.002], [-0.006, -0.01, -0.002], [0.006, -0.001, 0.005], [0.0, 0.006, -0.002], [0.011, 0.007, 0.008], [-0.074, -0.061, 0.04], [4.264, 3.791, -2.755]]}

Bond to hydrogen, length, relaxed length, force on H away from its neighbour:
C2–H10 1.094 1.094 -0.004
C3–H11 1.093 1.093 0.002
C3–H12 1.090 1.090 -0.011
C4–H13 1.096 1.096 -0.013
C4–H14 1.089 1.089 0.009
C5–H15 1.095 1.095 0.002
C6–H16 1.086 1.086 -0.010
C6–H17 1.088 1.088 -0.007
C8–H18 1.095 1.095 0.005
C8–H19 1.091 1.091 0.015
C9–H20 1.092 1.092 0.026
C9–H21 0.960 1.091 6.336